A relaxed molecule: calculated positions (Å); atoms in the order of the SMILES, hydrogens last

| atom | x (Å) | y (Å) | z (Å) |
| --- | --- | --- | --- |
| C1 | -0.605 | -1.985 | 0.893 |
| O2 | -0.171 | -1.585 | -0.410 |
| N3 | 0.074 | -0.235 | -0.423 |
| C4 | 1.287 | 0.325 | -0.150 |
| C5 | 1.130 | 1.687 | -0.284 |
| C6 | -0.220 | 1.930 | -0.646 |
| C7 | -0.858 | 0.713 | -0.725 |
| H8 | -1.531 | -1.476 | 1.159 |
| H9 | -0.771 | -3.055 | 0.823 |
| H10 | 0.164 | -1.768 | 1.633 |
| H11 | 2.134 | -0.289 | 0.093 |
| H12 | 1.904 | 2.420 | -0.147 |
| H13 | -0.675 | 2.886 | -0.838 |
| H14 | -1.864 | 0.433 | -0.978 |

Bonds of each atom but hydrogen, with their lengths:
C1: O2 1.430, H8 1.090, H9 1.085, H10 1.089
O2: C1 1.430, N3 1.372
N3: O2 1.372, C4 1.364, C7 1.363
C4: N3 1.364, C5 1.378, H11 1.074
C5: C4 1.378, C6 1.419, H12 1.075
C6: C5 1.419, C7 1.376, H13 1.076
C7: N3 1.363, C6 1.376, H14 1.074

Aromatic bonds: N3:C4, N3:C7, C4:C5, C5:C6, C6:C7

SMILES: COn1cccc1